# Computed isomers (isolated molecules, 298.15 K)

## C6H12O2 (±0.8 kJ/mol)

isomer: relative enthalpy (kJ/mol)
CC(C)CO/C=C\O: 0
CC(C)CO/C=C/O: 17

## C5H8BrNO (±0.8 kJ/mol)

CC(=O)N/C=C\CBr: 0
CC(=O)N/C=C/CBr: 3

## C20H25NO2S (±4 kJ/mol)

CC(C)(C)c1ocnc1CC(=O)[C@H]1SCCCCc2ccccc21: 0
O=S(=O)([C@@H]1C[C@H](Cc2ccc3ccccc3c2)C1)[C@H]1CCCCN1: 30
CC(=O)[C@H]1C[C@H](C(=O)NC2CC2)[C@H]2CC[C@@]2(Sc2ccccc2)C1: 69
C#Cc1ccc(SCOC(=O)[C@]23CCCCCC[C@@H]2CNC3)cc1: 163

## C13H12BN5O3 (±4 kJ/mol)

O=Cc1[nH]c(B(O)O)c2c(NCc3cccnc3)cnnc12: 0
OB(O)N(OCc1ccccc1)c1nncc2ncncc12: 58